# Computed electron affinities of radicals (gas phase, 298.15 K, ±1.9 kJ/mol)

{"radical": "CCOC(=O)[N]CC#N", "anion": "CCOC(=O)[N-]CC#N", "electron_affinity_kj_per_mol": 323.1}
{"radical": "CCOC(=O)N[CH]C#N", "anion": "CCOC(=O)N[CH-]C#N", "electron_affinity_kj_per_mol": 145.3}
{"radical": "CCC1C[C](N)C(=O)O1", "anion": "CCC1C[C-](N)C(=O)O1", "electron_affinity_kj_per_mol": 108.8}
{"radical": "CCC1CC([NH])C(=O)O1", "anion": "CCC1CC([NH-])C(=O)O1", "electron_affinity_kj_per_mol": 145.2}
{"radical": "Cc1csc([S])n1", "anion": "Cc1csc([S-])n1", "electron_affinity_kj_per_mol": 257.7}
{"radical": "[NH]CC1=CCCS1(=O)=O", "anion": "[NH-]CC1=CCCS1(=O)=O", "electron_affinity_kj_per_mol": 132.1}
{"radical": "NCC1=CC[CH]S1(=O)=O", "anion": "NCC1=CC[CH-]S1(=O)=O", "electron_affinity_kj_per_mol": 186.6}
{"radical": "[CH2]S(=O)(=O)C1CC1Br", "anion": "[CH2-]S(=O)(=O)C1CC1Br", "electron_affinity_kj_per_mol": 243.6}
{"radical": "CS(=O)(=O)[C]1CC1Br", "anion": "CS(=O)(=O)[C-]1CC1Br", "electron_affinity_kj_per_mol": 266.4}
{"radical": "[C]#CC1C=CNC=C1", "anion": "[C-]#CC1C=CNC=C1", "electron_affinity_kj_per_mol": 273.0}
{"radical": "C#CC1C=C[N]C=C1", "anion": "C#CC1C=C[N-]C=C1", "electron_affinity_kj_per_mol": 157.0}
{"radical": "[CH2]S(=O)C=CCO", "anion": "[CH2-]S(=O)C=CCO", "electron_affinity_kj_per_mol": 209.0}
{"radical": "CS(=O)C=CC[O]", "anion": "CS(=O)C=CC[O-]", "electron_affinity_kj_per_mol": 250.1}